Calculated positions (Å), a relaxed molecule. Atoms in no particular order

atom x y z
O1 -1.796 0.819 0.182
F2 -3.022 2.373 -0.668
H3 1.896 1.069 0.419
H4 -1.429 0.252 2.147
H5 3.611 1.289 -0.208
C6 1.418 -1.413 -0.822
H7 3.445 -0.868 -1.458
H8 1.697 -2.134 -0.056
C9 -2.983 1.437 0.260
O10 0.076 -1.815 1.629
F11 -4.006 0.601 0.061
C12 2.536 -0.434 -1.055
C13 -0.335 -0.999 0.823
H14 -2.421 -0.882 1.204
C15 2.642 0.824 -0.325
C16 -1.574 -0.198 1.169
O17 2.152 0.795 -1.675
N18 0.212 -0.755 -0.384
H19 -0.165 -0.012 -0.947
H20 1.224 -1.955 -1.749
F21 -3.179 2.009 1.451

SMILES: O=C(COC(F)(F)F)NC[C@@H]1CO1